## Computed conformers (isolated molecules, atoms numbered as in the SMILES, hydrogens last, ±0.4 kJ/mol)

### CC(C)[C@H]1CCC[C@H]2CCCCN[C@@H]21

{"conformer": "1", "shape": "C1-C2-C4-C5 -62°; C2 on C4 equatorial; C9 on C8 equatorial; N13 on C14 equatorial", "energy_above_the_lowest_kj_per_mol": 0.0}
{"conformer": "2", "shape": "C1-C2-C4-C5 59°; C2 on C4 equatorial; C9 on C8 equatorial; N13 on C14 equatorial", "energy_above_the_lowest_kj_per_mol": 6.1}
{"conformer": "3", "shape": "C1-C2-C4-C5 149°; C2 on C4 equatorial; C9 on C8 equatorial; N13 on C14 equatorial", "energy_above_the_lowest_kj_per_mol": 6.2}
{"conformer": "4", "shape": "C1-C2-C4-C5 26°; C2 on C4 equatorial; C9 on C8 equatorial; N13 on C14 equatorial", "energy_above_the_lowest_kj_per_mol": 9.2}
{"conformer": "5", "shape": "C1-C2-C4-C5 -84°; C2 on C4 equatorial; C9 on C8 equatorial; N13 on C14 equatorial", "energy_above_the_lowest_kj_per_mol": 10.8}

### CC(C)[C@H]1CCC[C@@H]2CCCCN[C@@H]21

{"conformer": "1", "shape": "C1-C2-C4-C5 -65°; C2 on C4 equatorial; C9 on C8 axial; N13 on C14 equatorial", "energy_above_the_lowest_kj_per_mol": 0.0}
{"conformer": "2", "shape": "C1-C2-C4-C5 75°", "energy_above_the_lowest_kj_per_mol": 3.6}
{"conformer": "3", "shape": "C1-C2-C4-C5 150°; C2 on C4 equatorial; C9 on C8 axial; N13 on C14 equatorial", "energy_above_the_lowest_kj_per_mol": 4.4}
{"conformer": "4", "shape": "C1-C2-C4-C5 -58°", "energy_above_the_lowest_kj_per_mol": 8.0}
{"conformer": "5", "shape": "C1-C2-C4-C5 76°", "energy_above_the_lowest_kj_per_mol": 8.2}

### CC(C)[C@H]1CCC[C@H]2CSCS[C@H]2CC1

{"conformer": "1", "shape": "C1-C2-C4-C5 57°", "energy_above_the_lowest_kj_per_mol": 0.0}
{"conformer": "2", "shape": "C1-C2-C4-C5 -55°", "energy_above_the_lowest_kj_per_mol": 2.9}
{"conformer": "3", "shape": "C1-C2-C4-C5 53°", "energy_above_the_lowest_kj_per_mol": 5.1}
{"conformer": "4", "shape": "C1-C2-C4-C5 -61°", "energy_above_the_lowest_kj_per_mol": 6.3}

### CC(C)[C@H]1CCC[C@H]2CSCS[C@@H]2CC1

{"conformer": "1", "shape": "C1-C2-C4-C5 -74°; C7 on C8 equatorial; C14 on C13 equatorial", "energy_above_the_lowest_kj_per_mol": 0.0}
{"conformer": "2", "shape": "C1-C2-C4-C5 61°; C7 on C8 equatorial; C14 on C13 equatorial", "energy_above_the_lowest_kj_per_mol": 0.7}
{"conformer": "3", "shape": "C1-C2-C4-C5 73°; C7 on C8 equatorial; C14 on C13 equatorial", "energy_above_the_lowest_kj_per_mol": 9.5}
{"conformer": "4", "shape": "C1-C2-C4-C5 -69°", "energy_above_the_lowest_kj_per_mol": 11.7}
{"conformer": "5", "shape": "C1-C2-C4-C5 72°", "energy_above_the_lowest_kj_per_mol": 12.9}

### CC(C)[C@H]1CCC[C@@H]2CSCS[C@H]2CC1

{"conformer": "1", "shape": "C1-C2-C4-C5 67°; C7 on C8 equatorial; C14 on C13 equatorial", "energy_above_the_lowest_kj_per_mol": 0.0}
{"conformer": "2", "shape": "C1-C2-C4-C5 -70°; C7 on C8 equatorial; C14 on C13 equatorial", "energy_above_the_lowest_kj_per_mol": 0.1}
{"conformer": "3", "shape": "C1-C2-C4-C5 -63°; C7 on C8 equatorial; C14 on C13 equatorial", "energy_above_the_lowest_kj_per_mol": 4.0}
{"conformer": "4", "shape": "C1-C2-C4-C5 178°; C7 on C8 equatorial; C14 on C13 equatorial", "energy_above_the_lowest_kj_per_mol": 5.7}
{"conformer": "5", "shape": "C1-C2-C4-C5 -68°", "energy_above_the_lowest_kj_per_mol": 8.6}

### CC(C)[C@H]1CCC[C@@H]2CSCS[C@@H]2CC1

{"conformer": "1", "shape": "C1-C2-C4-C5 160°; C7 on C8 equatorial; C14 on C13 axial", "energy_above_the_lowest_kj_per_mol": 0.0}
{"conformer": "2", "shape": "C1-C2-C4-C5 -66°; C7 on C8 equatorial; C14 on C13 axial", "energy_above_the_lowest_kj_per_mol": 0.7}
{"conformer": "3", "shape": "C1-C2-C4-C5 -55°", "energy_above_the_lowest_kj_per_mol": 7.3}
{"conformer": "4", "shape": "C1-C2-C4-C5 -75°", "energy_above_the_lowest_kj_per_mol": 9.1}
{"conformer": "5", "shape": "C1-C2-C4-C5 175°", "energy_above_the_lowest_kj_per_mol": 12.7}